Computed dissociation curves of FCCC(Br)Br and hydrogen chloride, Cl, Br···Cl (isolated molecules, molecules kept rigid in the shapes that they have in contact, zero with the same shapes far apart, machine-learned potential, ±0.4 kJ/mol):

{"distance_angstrom": 3.76, "interaction_energy_kj_per_mol": -12}
{"distance_angstrom": 3.96, "interaction_energy_kj_per_mol": -16}
{"distance_angstrom": 4.16, "interaction_energy_kj_per_mol": -17}
{"distance_angstrom": 4.36, "interaction_energy_kj_per_mol": -16}
{"distance_angstrom": 4.56, "interaction_energy_kj_per_mol": -15}
{"distance_angstrom": 4.86, "interaction_energy_kj_per_mol": -12}
{"distance_angstrom": 5.16, "interaction_energy_kj_per_mol": -9}
{"distance_angstrom": 5.66, "interaction_energy_kj_per_mol": -6}
{"distance_angstrom": 6.16, "interaction_energy_kj_per_mol": -4}
{"distance_angstrom": 7.16, "interaction_energy_kj_per_mol": -2}
{"distance_angstrom": 8.16, "interaction_energy_kj_per_mol": -1}
{"distance_angstrom": 10.16, "interaction_energy_kj_per_mol": 0}